# Reaction thermochemistry (calculated, isolated molecules, 298.15 K, from a machine-learned potential, ±1 kcal/mol)

| reaction | type | reaction enthalpy (kcal/mol) |
| --- | --- | --- |
| CC(=O)Nc1ncc(Cc2ccccc2)cn1 + methane (C) = ethane (CC) + O=CNc1ncc(Cc2ccccc2)cn1 | exchange of groups with methane | 6.9 |
| CC(=O)Nc1ncc(Cc2ccccc2)cn1 + chlorine (ClCl) = O=C(CCl)Nc1ncc(Cc2ccccc2)cn1 + hydrogen chloride (Cl) | chlorination of a saturated carbon | -23.8 |
| CC(=O)Nc1ncc(Cc2ccccc2)cn1 + chlorine (ClCl) = CC(=O)Nc1ncc(Cc2ccccc2Cl)cn1 + hydrogen chloride (Cl) | chlorination of the aromatic ring | -30.1 |
| CC(=O)Nc1ncc(Cc2ccccc2)cn1 + chlorine (ClCl) = CC(=O)Nc1ncc(Cc2cccc(Cl)c2)cn1 + hydrogen chloride (Cl) | chlorination of the aromatic ring | -29.2 |
| CC(=O)Nc1ncc(Cc2ccccc2)cn1 + nitric acid (O[N+](=O)[O-]) = CC(=O)Nc1ncc(Cc2cccc([N+](=O)[O-])c2)cn1 + water (O) | nitration of the aromatic ring with nitric acid | -30.0 |
| CC(=O)Nc1ncc(Cc2ccccc2)cn1 + chlorine (ClCl) = CC(=O)Nc1ncc(C(Cl)c2ccccc2)cn1 + hydrogen chloride (Cl) | chlorination of a saturated carbon | -27.5 |
| CC(=O)Nc1ncc(Cc2ccccc2)cn1 + water (O) = acetic acid (CC(=O)O) + Nc1ncc(Cc2ccccc2)cn1 | hydrolysis of the C(=O)-N bond | -2.4 |
| CC(=O)Nc1ncc(Cc2ccccc2)cn1 + methane (C) = CC(=O)Nc1ncc(C)cn1 + toluene (Cc1ccccc1) | exchange of groups with methane | 2.4 |